## Bond strengths (computed, gas phase, 298.15 K, machine-learned potential, ±2 kJ/mol)

### NC(=O)C(CNc1ccc(CCO)cc1)S(=O)(=O)c1nnsn1

| bond | radicals formed | bond dissociation enthalpy (kJ/mol) |
| --- | --- | --- |
| C-S | NC(=O)[CH]CNc1ccc(CCO)cc1 + O=[S](=O)c1nnsn1 | 298.5 |
| C-C | [CH2]c1ccc(NCC(C(N)=O)S(=O)(=O)c2nnsn2)cc1 + [CH2]O | 309.2 |
| C-N | [CH2]C(C(N)=O)S(=O)(=O)c1nnsn1 + [NH]c1ccc(CCO)cc1 | 317.8 |
| C-S | NC(=O)C(CNc1ccc(CCO)cc1)[S](=O)=O + [c]1nnsn1 | 333.0 |
| C-C | NC(=O)[CH]S(=O)(=O)c1nnsn1 + [CH2]Nc1ccc(CCO)cc1 | 361.5 |
| C-C | N[C]=O + O=S(=O)([CH]CNc1ccc(CCO)cc1)c1nnsn1 | 361.7 |
| C-H | NC(=O)C([CH]Nc1ccc(CCO)cc1)S(=O)(=O)c1nnsn1 + [H] (hydrogen atom) | 374.1 |
| N-H | NC(=O)C(C[N]c1ccc(CCO)cc1)S(=O)(=O)c1nnsn1 + [H] (hydrogen atom) | 384.5 |
| C-H | NC(=O)[C](CNc1ccc(CCO)cc1)S(=O)(=O)c1nnsn1 + [H] (hydrogen atom) | 389.6 |
| C-H | NC(=O)C(CNc1ccc([CH]CO)cc1)S(=O)(=O)c1nnsn1 + [H] (hydrogen atom) | 393.6 |
| C-H | NC(=O)C(CNc1ccc(C[CH]O)cc1)S(=O)(=O)c1nnsn1 + [H] (hydrogen atom) | 396.4 |
| C-O | [CH2]Cc1ccc(NCC(C(N)=O)S(=O)(=O)c2nnsn2)cc1 + [OH] (hydroxyl radical) | 398.6 |
| C-N | [NH2] (amino radical) + O=[C]C(CNc1ccc(CCO)cc1)S(=O)(=O)c1nnsn1 | 433.7 |
| C-C | NC(=O)C(CNc1cc[c]cc1)S(=O)(=O)c1nnsn1 + [CH2]CO | 436.8 |
| C-N | [NH]CC(C(N)=O)S(=O)(=O)c1nnsn1 + OCCc1cc[c]cc1 | 437.9 |
| O-H | NC(=O)C(CNc1ccc(CC[O])cc1)S(=O)(=O)c1nnsn1 + [H] (hydrogen atom) | 441.0 |
| C-H | NC(=O)C(CNc1[c]cc(CCO)cc1)S(=O)(=O)c1nnsn1 + [H] (hydrogen atom) | 468.9 |
| C-H | NC(=O)C(CNc1c[c]c(CCO)cc1)S(=O)(=O)c1nnsn1 + [H] (hydrogen atom) | 470.9 |
| N-H | [NH]C(=O)C(CNc1ccc(CCO)cc1)S(=O)(=O)c1nnsn1 + [H] (hydrogen atom) | 479.4 |

### CSCOS(=O)(=O)c1ccccc1

| bond | radicals formed | bond dissociation enthalpy (kJ/mol) |
| --- | --- | --- |
| C-S | C[S] + [CH2]OS(=O)(=O)c1ccccc1 | 307.4 |
| C-S | [CH3] (methyl radical) + O=S(=O)(OC[S])c1ccccc1 | 311.5 |
| O-S | CSC[O] + O=[S](=O)c1ccccc1 | 324.7 |
| C-O | [CH2]SC + [O]S(=O)(=O)c1ccccc1 | 336.8 |
| C-S | CSCO[S](=O)=O + [c]1ccccc1 (phenyl radical) | 367.0 |
| C-H | CS[CH]OS(=O)(=O)c1ccccc1 + [H] (hydrogen atom) | 394.7 |
| C-H | [CH2]SCOS(=O)(=O)c1ccccc1 + [H] (hydrogen atom) | 397.6 |
| C-H | CSCOS(=O)(=O)c1cc[c]cc1 + [H] (hydrogen atom) | 473.0 |
| C-H | CSCOS(=O)(=O)c1c[c]ccc1 + [H] (hydrogen atom) | 474.1 |
| C-H | CSCOS(=O)(=O)c1[c]cccc1 + [H] (hydrogen atom) | 480.6 |

### N#CCCC(=O)Cc1ccc(F)cc1

| bond | radicals formed | bond dissociation enthalpy (kJ/mol) |
| --- | --- | --- |
| C-C | N#CCC[C]=O + [CH2]c1ccc(F)cc1 | 305.4 |
| C-C | [CH2]C#N + [CH2]C(=O)Cc1ccc(F)cc1 | 326.1 |
| C-H | N#CCCC(=O)[CH]c1ccc(F)cc1 + [H] (hydrogen atom) | 347.7 |
| C-C | [CH2]CC#N + O=[C]Cc1ccc(F)cc1 | 358.4 |
| C-H | N#C[CH]CC(=O)Cc1ccc(F)cc1 + [H] (hydrogen atom) | 391.1 |
| C-H | N#CC[CH]C(=O)Cc1ccc(F)cc1 + [H] (hydrogen atom) | 393.5 |
| C-C | [CH2]C(=O)CCC#N + Fc1cc[c]cc1 | 408.2 |
| C-H | N#CCCC(=O)Cc1[c]cc(F)cc1 + [H] (hydrogen atom) | 473.0 |
| C-H | N#CCCC(=O)Cc1c[c]c(F)cc1 + [H] (hydrogen atom) | 482.7 |
| C-C | [C]#N + [CH2]CC(=O)Cc1ccc(F)cc1 | 505.6 |
| C-F | N#CCCC(=O)Cc1cc[c]cc1 + [F] (fluorine atom) | 529.2 |

### CC(=O)CCNC(=O)CN

| bond | radicals formed | bond dissociation enthalpy (kJ/mol) |
| --- | --- | --- |
| C-C | [CH2]C(C)=O + [CH2]NC(=O)CN | 331.3 |
| C-C | CC(=O)CCN[C]=O + [CH2]N | 343.7 |
| C-H | CC(=O)CCNC(=O)[CH]N + [H] (hydrogen atom) | 344.7 |
| C-N | [CH2]C(=O)NCCC(C)=O + [NH2] (amino radical) | 349.3 |
| C-C | [CH3] (methyl radical) + NCC(=O)NCC[C]=O | 356.2 |
| C-C | C[C]=O (acetyl radical) + [CH2]CNC(=O)CN | 360.4 |
| C-H | CC(=O)[CH]CNC(=O)CN + [H] (hydrogen atom) | 395.7 |
| C-H | CC(=O)C[CH]NC(=O)CN + [H] (hydrogen atom) | 397.3 |
| C-H | [CH2]C(=O)CCNC(=O)CN + [H] (hydrogen atom) | 403.2 |
| C-N | CC(=O)CC[NH] + NC[C]=O | 415.3 |
| C-N | [CH2]CC(C)=O + [NH]C(=O)CN | 415.5 |
| N-H | CC(=O)CCNC(=O)C[NH] + [H] (hydrogen atom) | 417.7 |
| N-H | CC(=O)CC[N]C(=O)CN + [H] (hydrogen atom) | 460.3 |

### CSN1CCC([N+](=O)[O-])C1

| bond | radicals formed | bond dissociation enthalpy (kJ/mol) |
| --- | --- | --- |
| C-S | [CH3] (methyl radical) + O=[N+]([O-])C1CCN([S])C1 | 243.2 |
| N-S | C[S] + O=[N+]([O-])C1CC[N]C1 | 247.4 |
| C-N | CSN1C[CH]CC1 + O=[N+][O-] | 252.1 |
| C-H | CSN1[CH]C([N+](=O)[O-])CC1 + [H] (hydrogen atom) | 366.9 |
| C-H | CSN1[CH]CC([N+](=O)[O-])C1 + [H] (hydrogen atom) | 383.4 |
| C-H | [CH2]SN1CCC([N+](=O)[O-])C1 + [H] (hydrogen atom) | 395.4 |
| C-H | CSN1CC[C]([N+](=O)[O-])C1 + [H] (hydrogen atom) | 395.5 |
| C-H | CSN1C[CH]C([N+](=O)[O-])C1 + [H] (hydrogen atom) | 416.5 |

### Nc1cncc(O)c1

| bond | radicals formed | bond dissociation enthalpy (kJ/mol) |
| --- | --- | --- |
| O-H | Nc1cncc([O])c1 + [H] (hydrogen atom) | 365.1 |
| N-H | [NH]c1cncc(O)c1 + [H] (hydrogen atom) | 382.4 |
| C-N | [NH2] (amino radical) + Oc1c[c]cnc1 | 436.7 |
| C-H | Nc1cn[c]c(O)c1 + [H] (hydrogen atom) | 448.3 |
| C-H | Nc1[c]ncc(O)c1 + [H] (hydrogen atom) | 449.6 |
| C-O | Nc1c[c]cnc1 + [OH] (hydroxyl radical) | 465.5 |
| C-H | Nc1[c]c(O)cnc1 + [H] (hydrogen atom) | 478.1 |

### CN(C)CNC(=O)CS

| bond | radicals formed | bond dissociation enthalpy (kJ/mol) |
| --- | --- | --- |
| C-S | [CH2]C(=O)NCN(C)C + [SH] (sulfanyl radical) | 300.8 |
| C-N | C[N]C + [CH2]NC(=O)CS | 317.2 |
| C-N | [CH3] (methyl radical) + C[N]CNC(=O)CS | 339.8 |
| C-C | CN(C)CN[C]=O + [CH2]S | 341.0 |
| S-H | CN(C)CNC(=O)C[S] + [H] (hydrogen atom) | 364.1 |
| C-H | CN(C)CNC(=O)[CH]S + [H] (hydrogen atom) | 372.3 |
| C-N | [CH2]N(C)C + [NH]C(=O)CS | 386.1 |
| C-H | [CH2]N(C)CNC(=O)CS + [H] (hydrogen atom) | 395.9 |
| C-H | CN(C)[CH]NC(=O)CS + [H] (hydrogen atom) | 397.2 |
| C-N | CN(C)C[NH] + O=[C]CS | 413.0 |
| N-H | CN(C)C[N]C(=O)CS + [H] (hydrogen atom) | 454.4 |

### CC1CCCC1CN

| bond | radicals formed | bond dissociation enthalpy (kJ/mol) |
| --- | --- | --- |
| C-C | CC1[CH]CCC1 + [CH2]N | 331.0 |
| C-N | [CH2]C1CCCC1C + [NH2] (amino radical) | 355.8 |
| C-C | [CH3] (methyl radical) + NCC1[CH]CCC1 | 362.3 |
| C-H | CC1CCCC1[CH]N + [H] (hydrogen atom) | 385.4 |
| C-H | C[C]1CCCC1CN + [H] (hydrogen atom) | 397.5 |
| C-H | CC1CCC[C]1CN + [H] (hydrogen atom) | 402.2 |
| C-H | CC1C[CH]CC1CN + [H] (hydrogen atom) | 402.6 |
| C-H | CC1CC[CH]C1CN + [H] (hydrogen atom) | 402.9 |
| C-H | CC1[CH]CCC1CN + [H] (hydrogen atom) | 403.9 |
| N-H | CC1CCCC1C[NH] + [H] (hydrogen atom) | 415.9 |
| C-H | [CH2]C1CCCC1CN + [H] (hydrogen atom) | 423.1 |